Calculated conformers (gas phase, atoms numbered as in the SMILES, hydrogens last, from a machine-learned potential, ±0.1 kcal/mol):

C=C/C=C/C=C/C(=O)OC

| conformer | shape | ΔE (kcal/mol) |
| --- | --- | --- |
| 1 | C1-C2-C3-C4 -180°; C3-C4-C5-C6 -180°; C5-C6-C7-O8 0°; C6-C7-O9-C10 -180° | 0.00 |
| 2 | C1-C2-C3-C4 180°; C3-C4-C5-C6 180°; C5-C6-C7-O8 180°; C6-C7-O9-C10 -180° | 0.64 |
| 3 | C1-C2-C3-C4 -28°; C3-C4-C5-C6 180°; C5-C6-C7-O8 -1°; C6-C7-O9-C10 180° | 3.11 |
| 4 | C1-C2-C3-C4 -179°; C3-C4-C5-C6 21°; C5-C6-C7-O8 0°; C6-C7-O9-C10 180° | 3.20 |
| 5 | C1-C2-C3-C4 30°; C3-C4-C5-C6 26°; C5-C6-C7-O8 0°; C6-C7-O9-C10 180° | 6.32 |

C=C/C=C/C=C\C(=O)OC

| conformer | shape | ΔE (kcal/mol) |
| --- | --- | --- |
| 1 | C1-C2-C3-C4 -180°; C3-C4-C5-C6 -180°; C5-C6-C7-O8 0°; C6-C7-O9-C10 -180° | 0.00 |
| 2 | C1-C2-C3-C4 179°; C3-C4-C5-C6 179°; C5-C6-C7-O8 -178°; C6-C7-O9-C10 -180° | 1.70 |
| 3 | C1-C2-C3-C4 23°; C3-C4-C5-C6 179°; C5-C6-C7-O8 -2°; C6-C7-O9-C10 -180° | 3.04 |
| 4 | C1-C2-C3-C4 25°; C3-C4-C5-C6 179°; C5-C6-C7-O8 178°; C6-C7-O9-C10 -180° | 4.76 |
| 5 | C1-C2-C3-C4 179°; C3-C4-C5-C6 -14°; C5-C6-C7-O8 5°; C6-C7-O9-C10 179° | 5.70 |

C=C/C=C\C=C\C(=O)OC

| conformer | shape | ΔE (kcal/mol) |
| --- | --- | --- |
| 1 | C1-C2-C3-C4 180°; C3-C4-C5-C6 180°; C5-C6-C7-O8 0°; C6-C7-O9-C10 -180° | 0.00 |
| 2 | C1-C2-C3-C4 -180°; C3-C4-C5-C6 180°; C5-C6-C7-O8 180°; C6-C7-O9-C10 180° | 0.70 |
| 3 | C1-C2-C3-C4 42°; C3-C4-C5-C6 -174°; C5-C6-C7-O8 -2°; C6-C7-O9-C10 180° | 3.17 |
| 4 | C1-C2-C3-C4 -175°; C3-C4-C5-C6 39°; C5-C6-C7-O8 2°; C6-C7-O9-C10 180° | 3.47 |
| 5 | C1-C2-C3-C4 41°; C3-C4-C5-C6 -174°; C5-C6-C7-O8 178°; C6-C7-O9-C10 180° | 3.77 |

CC(=O)[C@@]1(CCN)C[C@](NO)(C(C)(C)C)[C@H]1C(N)=O

| conformer | shape | ΔE (kcal/mol) |
| --- | --- | --- |
| 1 | C1-C2-C4-C5 -94°; C2-C4-C5-C6 -164°; C4-C5-C6-N7 86°; C5-C6-N7-H27 72°; C8-C9-N10-O11 178°; hydrogen bond O11-H···O19 1.74 Å; hydrogen bond N18-H···N7 2.13 Å | 0.00 |
| 2 | C1-C2-C4-C5 -113°; C2-C4-C5-C6 62°; C4-C5-C6-N7 176°; C5-C6-N7-H27 60°; C8-C9-N10-O11 -77°; hydrogen bond N10-H···O19 2.30 Å; hydrogen bond N18-H···O3 1.92 Å | 1.68 |
| 3 | C1-C2-C4-C5 -130°; C2-C4-C5-C6 50°; C4-C5-C6-N7 48°; C5-C6-N7-H27 66°; C8-C9-N10-O11 -173°; hydrogen bond O11-H···O19 1.79 Å; hydrogen bond N18-H···O3 1.99 Å | 1.76 |
| 4 | C1-C2-C4-C5 53°; C2-C4-C5-C6 74°; C4-C5-C6-N7 -66°; C5-C6-N7-H27 64°; C8-C9-N10-O11 -43°; hydrogen bond O11-H···O3 2.07 Å | 2.29 |
| 5 | C1-C2-C4-C5 51°; C2-C4-C5-C6 -77°; C4-C5-C6-N7 -166°; C5-C6-N7-H27 -174°; C8-C9-N10-O11 -44°; hydrogen bond O11-H···O3 2.06 Å | 3.85 |

Cc1c([Si](C)(C)CC=O)nnc2c1C[C@@H](Sc1nnc(C=O)[nH]1)O2

| conformer | shape | ΔE (kcal/mol) |
| --- | --- | --- |
| 1 | C2-C3-Si4-C5 166°; C3-Si4-C7-C8 47°; Si4-C7-C8-O9 -99°; C14-C15-S16-C17 47°; C15-S16-C17-N18 -91° | 0.00 |
| 2 | C2-C3-Si4-C5 51°; C3-Si4-C7-C8 -60°; Si4-C7-C8-O9 -80°; C14-C15-S16-C17 178°; C15-S16-C17-N18 138° | 2.97 |
| 3 | C2-C3-Si4-C5 75°; C3-Si4-C7-C8 61°; Si4-C7-C8-O9 83°; C14-C15-S16-C17 178°; C15-S16-C17-N18 140° | 3.11 |
| 4 | C2-C3-Si4-C5 -42°; C3-Si4-C7-C8 180°; Si4-C7-C8-O9 91°; C14-C15-S16-C17 178°; C15-S16-C17-N18 139° | 4.28 |
| 5 | C2-C3-Si4-C5 -45°; C3-Si4-C7-C8 177°; Si4-C7-C8-O9 92°; C14-C15-S16-C17 -74°; C15-S16-C17-N18 3° | 5.23 |

O=C(Nc1cnc[nH]1)C1(S(=O)(=O)Nc2ccn[nH]2)CCCC1

| conformer | shape | ΔE (kcal/mol) |
| --- | --- | --- |
| 1 | O1-C2-N3-C4 -5°; C2-N3-C4-C5 -176°; O1-C2-C9-S10 141°; C2-C9-S10-O11 51°; C9-S10-N13-C14 68°; hydrogen bond N3-H···O11 1.94 Å; hydrogen bond N8-H···O1 2.05 Å | 0.00 |
| 2 | O1-C2-N3-C4 1°; C2-N3-C4-C5 177°; O1-C2-C9-S10 -130°; C2-C9-S10-O11 166°; C9-S10-N13-C14 63°; hydrogen bond N3-H···O12 2.02 Å; hydrogen bond N8-H···O1 2.06 Å | 0.69 |
| 3 | O1-C2-N3-C4 -2°; C2-N3-C4-C5 -178°; O1-C2-C9-S10 138°; C2-C9-S10-O11 71°; C9-S10-N13-C14 -78°; hydrogen bond N3-H···O11 2.02 Å; hydrogen bond N8-H···O1 2.06 Å; hydrogen bond N18-H···O11 2.24 Å | 2.12 |
| 4 | O1-C2-N3-C4 -6°; C2-N3-C4-C5 -168°; O1-C2-C9-S10 142°; C2-C9-S10-O11 58°; C9-S10-N13-C14 130°; hydrogen bond N3-H···O11 1.93 Å; hydrogen bond N8-H···O1 2.06 Å | 2.64 |
| 5 | O1-C2-N3-C4 8°; C2-N3-C4-C5 -180°; O1-C2-C9-S10 -84°; C2-C9-S10-O11 62°; C9-S10-N13-C14 85°; hydrogen bond N8-H···O1 2.10 Å; hydrogen bond N18-H···O11 2.10 Å | 3.67 |